Vibrations (computed, isolated molecules, harmonic)

O[C@H](c1ccccc1)[C@H]1CC[C@@H]2CNCCS[C@H]2C1, C16H23NOS

Harmonic vibrations (cm^-1): 28, 38, 49, 69, 104, 137, 160, 200, 204, 221, 238, 256, 284, 294, 312, 350, 373, 387, 411, 412, 425, 434, 488, 497, 539, 571, 626, 637, 648, 687, 713, 751, 778, 785, 817, 840, 844, 856, 863, 889, 930, 937, 943, 961, 991, 1007, 1010, 1013, 1018, 1041, 1048, 1067, 1075, 1080, 1095, 1101, 1116, 1124, 1149, 1172, 1174, 1190, 1194, 1195, 1225, 1229, 1249, 1257, 1278, 1282, 1301, 1307, 1312, 1328, 1334, 1339, 1349, 1352, 1371, 1378, 1384, 1384, 1392, 1397, 1420, 1426, 1456, 1478, 1488, 1490, 1494, 1495, 1500, 1504, 1531, 1634, 1653, 2964, 2981, 2993, 3000, 3004, 3008, 3016, 3018, 3043, 3046, 3061, 3063, 3066, 3079, 3105, 3115, 3169, 3180, 3189, 3198, 3207, 3571, 3835
Zero-point energy: 231.3 kcal/mol
Entropy at 298.15 K (vibrations below 60 cm^-1 counted as 60): 553.9 J/(mol K)
Rotational constants (GHz): 0.845, 0.156, 0.145

O=C(O)C/C=C\OCc1cccs1, C9H10O3S

Harmonic vibrations (cm^-1): 10, 21, 26, 46, 51, 124, 165, 210, 236, 326, 392, 428, 484, 494, 524, 572, 608, 646, 656, 681, 714, 718, 736, 767, 844, 873, 897, 917, 931, 949, 969, 1028, 1064, 1099, 1100, 1135, 1161, 1205, 1225, 1252, 1268, 1301, 1316, 1384, 1396, 1406, 1449, 1462, 1481, 1504, 1580, 1730, 1820, 3031, 3034, 3107, 3115, 3177, 3206, 3223, 3226, 3253, 3774
Zero-point energy: 110.8 kcal/mol
Entropy at 298.15 K (vibrations below 60 cm^-1 counted as 60): 483.6 J/(mol K)
Rotational constants (GHz): 2.096, 0.242, 0.237

COC(CC(C)=O)(Cc1ccc(F)cc1)OC, C13H17FO3

Harmonic vibrations (cm^-1): 31, 52, 66, 74, 100, 104, 124, 135, 160, 170, 180, 196, 214, 264, 297, 327, 360, 377, 384, 412, 423, 428, 487, 507, 538, 556, 594, 645, 656, 719, 770, 790, 830, 833, 854, 865, 882, 910, 961, 980, 988, 1005, 1037, 1060, 1090, 1097, 1116, 1144, 1167, 1180, 1182, 1185, 1211, 1223, 1234, 1236, 1260, 1263, 1310, 1325, 1341, 1357, 1370, 1393, 1452, 1466, 1471, 1475, 1480, 1484, 1486, 1507, 1512, 1521, 1525, 1553, 1643, 1659, 1769, 3028, 3033, 3042, 3068, 3077, 3099, 3105, 3117, 3128, 3137, 3142, 3142, 3165, 3195, 3196, 3213, 3215
Zero-point energy: 176.0 kcal/mol
Entropy at 298.15 K (vibrations below 60 cm^-1 counted as 60): 560.3 J/(mol K)
Rotational constants (GHz): 0.763, 0.288, 0.242

COC(=O)[C@H](Cl)c1nnc(OC)s1, C6H7ClN2O3S

Harmonic vibrations (cm^-1): 28, 37, 67, 103, 116, 125, 151, 169, 201, 216, 241, 256, 344, 355, 429, 433, 588, 606, 637, 684, 703, 752, 766, 801, 844, 938, 1028, 1034, 1117, 1184, 1186, 1199, 1225, 1227, 1249, 1261, 1316, 1374, 1457, 1481, 1494, 1497, 1507, 1508, 1517, 1552, 1801, 3065, 3072, 3150, 3150, 3158, 3186, 3192
Zero-point energy: 86.9 kcal/mol
Entropy at 298.15 K (vibrations below 60 cm^-1 counted as 60): 490.7 J/(mol K)
Rotational constants (GHz): 1.365, 0.328, 0.305